## Reaction enthalpies from bond strengths (computed, gas phase, 298.15 K, bond dissociation enthalpies in kcal/mol, ±0.5 kcal/mol)

C#CN1CCOC(C=C)C1 + hydrogen chloride, Cl -> C#CN1CC(C=C)OCC1Cl + hydrogen, [H][H]; broken C-H in C#CN1CCOC(C=C)C1 94.5, Cl-H in hydrogen chloride, Cl 103.0; formed C-Cl in C#CN1CC(C=C)OCC1Cl 81.1, H-H in hydrogen, [H][H] 104.1; ΔH 197.5 - 185.2 = 12.3 kcal/mol